Computed effects of one substituent (gas phase, 298.15 K, ±3 kJ/mol)

Addition of water to the C≡N bond with O

| substituent | molecule | product | reaction enthalpy (kJ/mol) |
| --- | --- | --- | --- |
| formyl | N#CC(N)(C=O)CB(O)O | NC(=O)C(N)(C=O)CB(O)O | -100.9 |
| phenyl | N#CC(N)(CB(O)O)c1ccccc1 | NC(=O)C(N)(CB(O)O)c1ccccc1 | -92.3 |
| 2-oxopropyl | CC(=O)CC(N)(C#N)CB(O)O | CC(=O)CC(N)(CB(O)O)C(N)=O | -87.2 |
| amino | N#CC(N)(N)CB(O)O | NC(=O)C(N)(N)CB(O)O | -87.2 |
| aminomethyl | N#CC(N)(CN)CB(O)O | NCC(N)(CB(O)O)C(N)=O | -87.1 |

Bond dissociation enthalpy

| substituent | molecule | product | bond dissociation enthalpy (kJ/mol) |
| --- | --- | --- | --- |
| ethynyl | C#CCCCOP(=O)(O)O | C#C[CH2] + [CH2]COP(=O)(O)O | 340.1 |
| acetyl | CC(=O)CCCOP(=O)(O)O | [CH2]C(C)=O + [CH2]COP(=O)(O)O | 373.5 |
| dimethylamino | CN(C)CCCOP(=O)(O)O | [CH2]N(C)C + [CH2]COP(=O)(O)O | 378.3 |
| carboxy | O=C(O)CCCOP(=O)(O)O | [CH2]C(=O)O + [CH2]COP(=O)(O)O | 380.2 |
| benzyl | O=P(O)(O)OCCCCc1ccccc1 | [CH2]COP(=O)(O)O + [CH2]Cc1ccccc1 | 387.0 |

| substituent | molecule | product | bond dissociation enthalpy (kJ/mol) |
| --- | --- | --- | --- |
| dimethylamino | COc1ccc(N(C)C)o1 | COc1[c]cc(N(C)C)o1 + [H] | 492.1 |
| amino | COc1ccc(N)o1 | COc1[c]cc(N)o1 + [H] | 495.3 |
| acetamido | COc1ccc(NC(C)=O)o1 | COc1[c]cc(NC(C)=O)o1 + [H] | 505.3 |
| hydroxymethyl | COc1ccc(CO)o1 | COc1[c]cc(CO)o1 + [H] | 505.4 |
| carbamoyl | COc1ccc(C(N)=O)o1 | COc1[c]cc(C(N)=O)o1 + [H] | 506.1 |